# Geometry, calculated (gas phase, Å, at the energy minimum)

22
C7H9ClF3NO
C 2.16 -0.54 0.30
F 2.08 -1.88 0.36
C -1.25 -0.02 1.70
F 2.66 -0.24 -0.90
N -0.32 0.41 -2.78
C -1.50 -0.64 0.33
H -1.86 -0.44 2.49
C 0.24 -0.21 1.90
H -1.60 -1.72 0.46
O -0.61 1.51 -3.60
H -2.42 -0.28 -0.13
C -0.24 -0.33 -0.51
H -0.43 1.17 -4.47
H 0.42 -1.26 2.14
C -0.48 0.71 -1.55
H 1.00 1.19 0.44
C 0.83 0.11 0.52
Cl -1.64 1.74 1.66
H 0.09 -1.23 -1.03
H 0.65 0.41 2.70
F 3.05 -0.16 1.22
H -0.81 1.71 -1.25
SMILES: O/N=C/[C@@H]1C[C@H](Cl)C[C@H]1C(F)(F)F

41
C14H23FN2O
H -1.72 3.13 -0.14
C 1.14 -0.42 -1.19
H 0.94 1.61 -1.84
H 0.60 0.60 2.68
H 0.96 -4.91 -1.11
H 0.14 4.11 3.28
C 0.77 1.76 1.04
H -2.42 -1.72 0.13
H 0.06 -1.29 0.44
C -0.83 -2.05 -1.40
C 0.70 -3.88 -1.36
H 2.34 -2.64 -0.68
H 1.61 2.26 0.53
H -1.03 0.77 0.33
H 1.54 -0.74 -2.16
H -4.46 0.16 -1.60
H -0.70 -1.72 -2.43
C -0.78 -3.58 -1.35
C -2.11 -1.50 -0.89
H 1.27 2.17 4.11
N -2.85 -0.77 -1.63
N 1.33 1.15 2.24
H -0.52 0.66 -2.07
F 1.18 -3.65 -2.65
C -0.67 2.90 0.04
H -0.04 3.52 -0.59
C 0.31 0.85 -1.38
H 2.00 -0.18 -0.56
H 1.34 4.30 1.99
H 2.60 2.64 3.06
H 1.28 -3.23 0.59
O -4.00 -0.36 -0.94
C -0.18 2.83 1.51
C -0.23 1.39 -0.07
C 1.54 2.38 3.08
C 0.68 3.59 2.49
H -1.31 -4.06 -2.16
H -0.97 2.31 2.06
H -1.20 -3.94 -0.40
C 1.30 -2.84 -0.43
C 0.40 -1.59 -0.56
SMILES: O/N=C/[C@@H]1C[C@@H](F)C[C@H]1CC[C@@H]1C[C@@H]2CCN[C@@H]12

41
C14H23FN2O
H 1.76 -2.37 2.99
H 0.21 0.76 -1.27
C -2.19 3.09 0.44
C -3.08 1.30 -2.73
C 3.95 -2.75 0.50
C 1.91 -0.67 1.54
H 4.36 -1.72 2.39
H -3.47 3.38 -2.22
H 0.74 -3.33 0.85
H 1.18 -0.14 2.15
H 2.60 -3.48 -0.89
C 1.62 -2.70 0.75
C -0.38 0.51 -0.38
C -1.83 0.85 -0.65
F -2.17 1.77 -3.69
N -1.32 3.95 0.78
H 2.78 -0.03 1.41
H -0.92 5.12 2.18
C 1.32 -1.26 0.23
H -3.14 -0.59 -1.68
C -2.41 0.19 -1.93
O -1.64 4.49 2.04
N 2.71 -3.43 0.12
C -3.31 2.42 -1.73
H -4.20 2.18 -1.13
H -3.04 2.87 1.09
H -0.01 1.15 0.43
H -2.43 0.53 0.21
H -1.22 2.78 -1.40
H -0.72 -1.20 0.88
H -3.97 0.99 -3.27
C 3.71 -2.49 1.99
C -2.06 2.36 -0.85
H -0.52 -1.60 -0.82
H -1.63 -0.27 -2.54
H 4.81 -3.38 0.31
H 1.91 -1.01 -0.66
C -0.14 -0.95 -0.02
C 2.24 -2.10 2.05
H 4.09 -1.80 -0.02
H 3.88 -3.41 2.55
SMILES: O/N=C/[C@@H]1C[C@@H](F)C[C@H]1CC[C@H]1C[C@@H]2CCN[C@@H]21

41
C14H23FN2O
N -0.27 2.41 0.81
C -1.74 -1.06 -0.20
C -0.45 4.01 -1.14
H 1.67 1.79 -3.02
C 1.80 1.34 -0.78
C -1.55 -3.44 0.69
C 0.86 2.39 -0.11
H 0.35 -2.40 2.37
H 2.16 -0.90 0.76
H 1.65 -3.41 1.72
H -0.74 4.46 1.00
H 0.21 4.88 -1.10
H 1.89 -0.61 -1.67
H -0.95 -2.68 -1.25
C 0.65 -3.02 1.53
C 1.15 -0.81 0.35
H 2.79 1.27 -0.34
H 0.26 -0.01 -1.45
H -0.62 -4.67 2.25
H -0.41 1.97 -1.72
C 0.57 -2.21 0.23
C 0.32 2.74 -1.46
O -1.57 -0.78 2.00
C -0.94 -2.33 -0.21
H -1.27 4.24 -1.81
C 1.24 -0.06 -0.98
H 1.53 3.20 0.20
F 0.16 -5.06 0.44
H -0.87 1.62 0.59
H -2.17 -2.99 1.47
H -2.16 -4.14 0.13
H 1.14 -2.75 -0.53
H 2.44 3.06 -2.03
N -2.07 -0.31 0.77
H -2.13 -0.69 -1.14
C 1.68 2.28 -2.04
C -0.37 -4.12 1.34
C -0.96 3.64 0.32
H -1.82 -0.07 2.60
H 0.57 -0.23 1.07
H -2.04 3.48 0.34
SMILES: O/N=C\[C@@H]1C[C@@H](F)C[C@@H]1CC[C@H]1C[C@@H]2CCN[C@H]21

37
C13H13ClN6O3S
C -0.78 2.41 -0.98
S 0.65 -2.54 -0.94
C 0.37 0.94 2.24
H 2.90 0.24 -0.56
C -1.75 -2.04 -0.27
H 0.84 -3.46 2.33
C -0.98 -2.17 -1.38
N 2.23 1.74 -3.08
C -3.50 -0.94 0.79
Cl -1.42 -1.81 -2.99
O -3.06 -1.69 -0.31
H -1.59 2.39 -1.71
C 0.98 1.10 -0.07
C 0.07 1.32 0.95
C 0.14 -2.48 0.71
H -3.33 -1.47 1.73
H 1.46 3.35 -2.23
C 2.18 0.46 0.22
O 2.13 0.34 -3.07
H 2.75 0.08 -3.75
N 2.48 0.06 1.46
H 2.75 -1.95 1.40
C -1.23 1.84 0.37
H -0.46 3.44 -0.84
N -2.01 0.61 0.12
H -0.32 1.07 3.06
H 0.07 0.65 -1.95
H -1.78 2.52 1.01
N -2.86 0.37 0.98
C 1.40 2.27 -2.27
N -1.12 -2.24 0.92
H 1.88 -0.03 3.43
C 0.42 1.54 -1.41
N 1.05 -2.65 1.75
C 1.60 0.32 2.44
O 2.36 -2.83 1.25
H -4.56 -0.76 0.64
SMILES: O/N=C\[C@@H]1C[C@@H](/N=N/COc2nc(NO)sc2Cl)c2ccncc21

28
C9H15NO3
H 0.77 -0.27 2.69
C -2.26 0.90 -0.61
H -0.92 1.48 -2.68
O -0.56 1.64 1.73
H 0.05 -0.82 -1.42
H 0.93 1.84 -0.28
C 0.19 -0.62 1.84
C 1.03 -0.65 0.54
H -2.61 0.45 -1.55
H 1.38 1.11 -1.81
H -0.27 3.01 -2.06
C 1.54 -2.02 0.24
C -1.30 -0.04 0.09
H -0.18 -1.62 2.07
H 3.99 -3.64 -0.12
C -0.57 2.00 -1.78
H -1.84 0.09 2.20
C -0.98 0.30 1.55
H 1.90 0.01 0.63
H 0.83 -2.84 0.09
O -1.67 2.16 -0.88
O 3.03 -3.60 -0.12
C 0.09 -0.12 -0.58
H -1.74 -1.04 0.09
H -1.01 2.19 1.07
C 0.56 1.24 -1.11
H -3.14 1.09 0.01
N 2.79 -2.24 0.17
SMILES: O/N=C/[C@@H]1C[C@@H](O)[C@H]2COCC[C@H]21